Conformers, calculated (isolated molecules, atoms numbered as in the SMILES, hydrogens last, ±0.4 kJ/mol)

**N/C=C\C=C\O**

conformer: shape | ΔE (kJ/mol)
1: H7-N1-C2-C3 155°; C2-C3-C4-C5 -176°; C4-C5-O6-H13 1° | 0.00
2: H7-N1-C2-C3 -153°; C2-C3-C4-C5 178°; C4-C5-O6-H13 -178° | 3.31
3: H7-N1-C2-C3 -23°; C2-C3-C4-C5 -34°; C4-C5-O6-H13 -1° | 3.51
4: H7-N1-C2-C3 -151°; C2-C3-C4-C5 -34°; C4-C5-O6-H13 173° | 8.25
5: H7-N1-C2-C3 -151°; C2-C3-C4-C5 58°; C4-C5-O6-H13 -172° | 16.32

13
N/C=C\C=C\O conformer 1, 0.00 kJ/mol
N -1.202 -1.103 -1.650
C -0.265 -0.071 -1.734
C 0.420 0.459 -0.706
C 0.267 0.075 0.684
C 0.921 0.686 1.681
O 0.844 0.371 3.003
H -1.876 -1.100 -2.396
H -1.661 -1.183 -0.757
H -0.056 0.259 -2.741
H 1.149 1.223 -0.937
H -0.385 -0.756 0.933
H 1.595 1.513 1.511
H 0.249 -0.375 3.109

13
N/C=C\C=C\O conformer 2, 3.31 kJ/mol
N -0.961 1.554 -1.596
C -0.945 1.525 -0.202
C -0.413 0.558 0.565
C 0.293 -0.605 0.067
C 0.833 -1.524 0.874
O 1.495 -2.610 0.372
H -0.995 2.479 -1.987
H -0.248 1.000 -2.042
H -1.473 2.345 0.264
H -0.532 0.655 1.636
H 0.390 -0.764 -1.000
H 0.774 -1.449 1.953
H 1.782 -3.165 1.096

13
N/C=C\C=C\O conformer 3, 3.51 kJ/mol
N -1.208 1.513 -0.133
C -1.598 0.200 -0.384
C -0.826 -0.896 -0.286
C 0.563 -0.944 0.159
C 1.484 0.006 -0.051
O 2.777 -0.038 0.380
H -0.402 1.591 0.471
H -1.960 2.104 0.178
H -2.618 0.097 -0.729
H -1.293 -1.838 -0.534
H 0.876 -1.841 0.686
H 1.296 0.899 -0.628
H 2.909 -0.853 0.871

13
N/C=C\C=C\O conformer 4, 8.25 kJ/mol
N 0.564 1.598 0.806
C -0.771 1.194 0.858
C -1.271 0.038 0.391
C -0.522 -1.054 -0.222
C 0.566 -0.911 -0.986
O 1.208 -2.005 -1.504
H 0.820 2.216 1.558
H 1.212 0.826 0.734
H -1.440 1.924 1.291
H -2.335 -0.110 0.511
H -0.890 -2.063 -0.073
H 0.969 0.056 -1.260
H 1.891 -1.709 -2.106

**CNC(=O)c1cccc(C)c1**

1: C1-N2-C3-O4 -4°; N2-C3-C5-C6 22° | 0.00
2: C1-N2-C3-O4 -4°; N2-C3-C5-C6 -158° | 0.65
3: C1-N2-C3-O4 -161°; N2-C3-C5-C6 41° | 17.55
4: C1-N2-C3-O4 160°; N2-C3-C5-C6 -41° | 17.68
5: C1-N2-C3-O4 -160°; N2-C3-C5-C6 -143° | 18.05

**C1=C[C@H]2C(=C1)C=C[C@H]2Cc1ccccc1**

1: C7-C8-C9-C10 -62°; C8-C9-C10-C11 -79° | 0.00
2: C7-C8-C9-C10 -173°; C8-C9-C10-C11 -117° | 1.05
3: C7-C8-C9-C10 60°; C8-C9-C10-C11 -77° | 6.67

**C=C[C@H](C[C@@H](C=C)C1CC1)c1ccccc1**

1: C1-C2-C3-C4 126°; C2-C3-C4-C5 174°; C3-C4-C5-C6 174°; C4-C5-C6-C7 -117°; C4-C5-C8-C9 164° | 0.00
2: C1-C2-C3-C4 -116°; C2-C3-C4-C5 66°; C3-C4-C5-C6 65°; C4-C5-C6-C7 -120°; C4-C5-C8-C9 155° | 0.19
3: C1-C2-C3-C4 -116°; C2-C3-C4-C5 177°; C3-C4-C5-C6 172°; C4-C5-C6-C7 4°; C4-C5-C8-C9 161° | 2.50
4: C1-C2-C3-C4 5°; C2-C3-C4-C5 172°; C3-C4-C5-C6 -55°; C4-C5-C6-C7 130°; C4-C5-C8-C9 146° | 4.65
5: C1-C2-C3-C4 -115°; C2-C3-C4-C5 -178°; C3-C4-C5-C6 176°; C4-C5-C6-C7 -120°; C4-C5-C8-C9 -80° | 5.77

**C=C[C@@H](C[C@@H](C=C)C1CC1)c1ccccc1**

1: C1-C2-C3-C4 -4°; C2-C3-C4-C5 -175°; C3-C4-C5-C6 65°; C4-C5-C6-C7 -123°; C4-C5-C8-C9 85° | 0.00
2: C1-C2-C3-C4 116°; C2-C3-C4-C5 -178°; C3-C4-C5-C6 64°; C4-C5-C6-C7 -120°; C4-C5-C8-C9 84° | 0.49
3: C1-C2-C3-C4 115°; C2-C3-C4-C5 -177°; C3-C4-C5-C6 62°; C4-C5-C6-C7 -124°; C4-C5-C8-C9 -160° | 5.55
4: C1-C2-C3-C4 -2°; C2-C3-C4-C5 180°; C3-C4-C5-C6 62°; C4-C5-C6-C7 122°; C4-C5-C8-C9 154° | 5.65
5: C1-C2-C3-C4 124°; C2-C3-C4-C5 -68°; C3-C4-C5-C6 172°; C4-C5-C6-C7 -117°; C4-C5-C8-C9 96° | 7.06

**C=C[C@H](c1ccc(C#N)cc1)[S@](C)=O**

1: C1-C2-C3-C4 -126°; C2-C3-C4-C5 126°; C2-C3-S12-C13 177° | 0.00
2: C1-C2-C3-C4 -8°; C2-C3-C4-C5 -61°; C2-C3-S12-C13 -178° | 2.05
3: C1-C2-C3-C4 107°; C2-C3-C4-C5 -55°; C2-C3-S12-C13 -176° | 4.33
4: C1-C2-C3-C4 -129°; C2-C3-C4-C5 130°; C2-C3-S12-C13 -68° | 5.15
5: C1-C2-C3-C4 -150°; C2-C3-C4-C5 -13°; C2-C3-S12-C13 57° | 5.27